Calculated conformers of CC(C)/C=C(\O)CC(F)F (isolated molecules, atoms numbered as in the SMILES, hydrogens last, machine-learned potential, ±0.1 kcal/mol)

conformer	shape	energy above the lowest (kcal/mol)
1	C1-C2-C4-C5 -120°; C4-C5-O6-H19 -2°; C4-C5-C7-C8 116°; C5-C7-C8-F9 -67°	0.00
2	C1-C2-C4-C5 -122°; C4-C5-O6-H19 163°; C4-C5-C7-C8 -115°; C5-C7-C8-F9 179°	0.18
3	C1-C2-C4-C5 -121°; C4-C5-O6-H19 159°; C4-C5-C7-C8 -119°; C5-C7-C8-F9 56°	1.33
4	C1-C2-C4-C5 -133°; C4-C5-O6-H19 -4°; C4-C5-C7-C8 -10°; C5-C7-C8-F9 -172°	1.49
5	C1-C2-C4-C5 -111°; C4-C5-O6-H19 3°; C4-C5-C7-C8 -93°; C5-C7-C8-F9 -55°	2.35